Enthalpies of isomers, calculated (isolated molecules, 298.15 K)

C7H12N2O2S (±0.9 kJ/mol):

isomer: enthalpy above the lowest of these (kJ/mol)
N#C[C@H]1CCCC[C@@H]1S(N)(=O)=O: 1.6
N#C[C@H]1CCCC[C@H]1S(N)(=O)=O: 0.0

C6H8O3 (±0.8 kJ/mol):

C=C/C(O)=C\C(=O)CO: 42.5
C=C/C(O)=C/C(=O)CO: 0.0

C11H11ClO2 (±1 kJ/mol):

Cc1ccc(CC(=O)/C=C(/O)Cl)cc1: 49.7
Cc1ccc(CC(=O)/C=C(\O)Cl)cc1: 0.0

C9H14O4 (±1 kJ/mol):

C=C[C@H](CO)OC/C=C/CC(=O)O: 3.6
C=C[C@H](CO)OC/C=C\CC(=O)O: 0.0

C10H17NOSi (±2 kJ/mol):

C=CO[C@H](/C=C/[Si](C)(C)C)CC#N: 184.5
C/N=C(\C[Si](C)(C)C)c1ccco1: 115.0
CCOc1cnccc1[Si](C)(C)C: 56.2
CN(C)[SiH2]OCCc1ccccc1: 0.0

C18H25NO5 (±1.4 kJ/mol):

COc1ccc(C)c(CO[C@]23CCCC[C@H]2C[C@@H]([N+](=O)[O-])OC3)c1: 19.7
COc1ccc(C)c(CO[C@]23CCCC[C@H]2C[C@H]([N+](=O)[O-])OC3)c1: 11.6
COc1ccc(C)c(CO[C@]23CCCC[C@@H]2C[C@H]([N+](=O)[O-])OC3)c1: 8.7
COc1ccc(C)c(CO[C@]23CCCC[C@@H]2C[C@@H]([N+](=O)[O-])OC3)c1: 0.0

C11H11NO2S (±3 kJ/mol):

N#Cc1ccc([C@H](O)CC(=O)CS)cc1: 75.3
OC(O)(Cc1cccs1)c1ccncc1: 58.5
Cc1ccc2ccc(S(C)(=O)=O)nc2c1: 53.6
CS(=O)(=O)c1cccc2ccc(N)cc12: 34.9
CS(=O)(=O)c1ccc2cccc(N)c2c1: 33.3
CSc1cc2ccc(NC(C)=O)cc2o1: 31.3
CSc1c[nH]c2cc(OC(C)=O)ccc12: 16.4
COC(=O)c1cc2cccc(SC)c2[nH]1: 0.0

C8H7N3O3S (±3 kJ/mol):

C#C[C@](CC#N)(c1cnno1)S(C)(=O)=O: 327.1
CCOc1nc2cnsc2cc1[N+](=O)[O-]: 196.0
O=S(=O)(Nc1cnno1)c1ccccc1: 113.0
O=S(=O)(Nc1cccnc1)c1cocn1: 13.1
O=S(=O)(Nc1ccccn1)c1cnco1: 0.0